Geometry and vibrations (calculated, gas phase, Å, at the energy minimum)

**N[C@H](O)C(=O)NCCF, C4H9FN2O2**

18
N[C@H](O)C(=O)NCCF C4H9FN2O2
N -0.07 -0.47 -0.67
H 2.14 1.18 1.58
H -2.40 1.48 -2.18
N 0.47 -1.39 1.86
O 2.05 0.37 2.09
C 0.85 0.20 0.04
H -0.04 0.79 -2.30
C -0.75 0.15 -1.78
H -0.43 -1.31 -0.24
C 1.46 -0.56 1.23
H -0.18 -0.80 2.38
H 2.23 -1.23 0.82
C -1.92 0.99 -1.33
H -1.61 1.73 -0.60
H 0.91 -2.01 2.52
O 1.24 1.33 -0.23
F -2.87 0.16 -0.73
H -1.09 -0.63 -2.46

Vibrational wavenumbers, cm⁻¹: 36, 59, 80, 133, 206, 283, 302, 365, 375, 467, 476, 518, 542, 590, 659, 780, 855, 890, 912, 946, 1083, 1093, 1137, 1144, 1159, 1204, 1260, 1275, 1315, 1321, 1381, 1404, 1428, 1469, 1481, 1517, 1578, 1676, 1738, 3020, 3068, 3075, 3126, 3138, 3505, 3596, 3616, 3700
Zero-point energy: 388.7 kJ/mol
Entropy at 298.15 K (vibrations below 60 cm^-1 counted as 60): 409.2 J/(mol K)
Rotational constants (GHz): 2.871, 0.897, 0.784

**N[C@H](O)C(=O)NCCc1ccccc1, C10H14N2O2**

28
N[C@H](O)C(=O)NCCc1ccccc1 C10H14N2O2
H 1.07 -3.42 2.87
C -0.47 -3.35 1.38
H -0.03 1.22 2.81
N 1.02 0.70 -3.16
C -0.21 1.27 -2.68
C -0.20 0.93 1.77
H -1.88 -0.51 0.19
H 1.01 2.55 1.03
C -0.04 1.82 -1.26
H -1.06 2.96 -2.88
C 0.96 1.47 0.93
H 1.67 1.44 -3.37
C -0.32 -0.57 1.66
H -0.52 -4.42 1.27
H -1.12 1.41 1.44
C 0.50 -1.41 2.41
C -1.30 -2.53 0.62
C -1.22 -1.14 0.77
H -0.94 0.45 -2.61
H -2.00 -2.96 -0.07
O -0.69 2.80 -0.91
C 0.43 -2.79 2.27
N 0.81 1.15 -0.47
O -0.71 2.29 -3.49
H 0.85 0.20 -4.02
H 1.20 -0.97 3.12
H 1.28 0.36 -0.89
H 1.90 1.05 1.27

Vibrational wavenumbers, cm⁻¹: 16, 30, 35, 74, 100, 112, 218, 224, 300, 344, 354, 362, 412, 444, 484, 497, 501, 524, 571, 586, 612, 629, 712, 759, 773, 812, 859, 861, 890, 906, 932, 978, 988, 1006, 1019, 1041, 1051, 1083, 1112, 1134, 1152, 1173, 1199, 1206, 1217, 1234, 1265, 1303, 1316, 1332, 1359, 1375, 1381, 1402, 1481, 1483, 1487, 1496, 1534, 1581, 1632, 1655, 1674, 1735, 3007, 3051, 3066, 3104, 3124, 3165, 3169, 3185, 3194, 3207, 3506, 3595, 3628, 3692
Zero-point energy: 620.3 kJ/mol
Entropy at 298.15 K (vibrations below 60 cm^-1 counted as 60): 484.1 J/(mol K)
Rotational constants (GHz): 1.251, 0.376, 0.332

**N[C@H](O)C(=O)NCCl, C3H7ClN2O2**

15
N[C@H](O)C(=O)NCCl C3H7ClN2O2
H -0.22 1.15 2.91
Cl -2.21 1.63 1.78
N 0.06 0.44 0.99
C -0.15 -0.60 0.15
O 0.18 -1.50 -2.03
C -0.76 0.63 2.13
H 0.05 1.03 -2.04
C 0.74 -0.62 -1.10
H -1.12 -0.33 2.47
N 0.91 0.72 -1.60
H -0.48 -2.02 -1.55
H 1.72 -0.97 -0.78
H 1.63 0.73 -2.31
O -0.95 -1.50 0.35
H 0.59 1.21 0.61

Vibrational wavenumbers, cm⁻¹: 55, 66, 81, 215, 294, 323, 364, 393, 458, 509, 528, 596, 674, 713, 785, 860, 894, 1030, 1086, 1138, 1162, 1205, 1244, 1282, 1310, 1346, 1385, 1480, 1486, 1563, 1676, 1764, 3020, 3126, 3201, 3504, 3596, 3598, 3705
Zero-point energy: 309.3 kJ/mol
Entropy at 298.15 K (vibrations below 60 cm^-1 counted as 60): 391.4 J/(mol K)
Rotational constants (GHz): 3.369, 0.863, 0.792

**N[C@H](O)C(=O)NCF, C3H7FN2O2**

15
N[C@H](O)C(=O)NCF C3H7FN2O2
H 0.66 1.61 1.92
O -0.20 1.94 1.61
C 0.36 -0.10 0.51
O 1.39 -0.12 1.17
H -2.21 1.88 -0.15
C 1.03 -1.89 -0.98
H 1.69 -2.16 -0.16
H 0.53 -2.75 -1.40
C -0.75 0.90 0.84
N -1.38 1.36 -0.37
H -1.51 0.36 1.41
H -0.75 1.99 -0.86
F 1.81 -1.33 -1.98
N 0.07 -0.96 -0.50
H -0.73 -0.72 -1.06

Vibrational wavenumbers, cm⁻¹: 68, 79, 92, 216, 301, 342, 365, 433, 460, 515, 568, 617, 670, 789, 877, 893, 1030, 1074, 1139, 1149, 1178, 1205, 1255, 1312, 1320, 1383, 1440, 1481, 1511, 1569, 1676, 1770, 3018, 3102, 3173, 3505, 3596, 3605, 3707
Zero-point energy: 313.9 kJ/mol
Entropy at 298.15 K (vibrations below 60 cm^-1 counted as 60): 380.3 J/(mol K)
Rotational constants (GHz): 3.916, 1.191, 1.022

**N[C@H](O)C(=O)NCOc1ccccc1, C9H12N2O3**

26
N[C@H](O)C(=O)NCOc1ccccc1 C9H12N2O3
C -0.36 -0.86 -3.60
O -1.14 1.74 -0.46
N -0.23 -0.96 3.54
H 1.61 -1.06 -2.80
H 0.14 -0.38 4.28
C -0.81 0.86 -1.46
H 0.42 -1.95 1.87
H -2.79 1.08 -2.23
O 2.02 -1.53 3.08
N -0.15 0.80 1.46
H 2.69 -1.07 2.55
H -2.40 -0.44 -4.14
H 0.79 2.14 0.23
O 2.08 0.37 1.24
C 0.64 -0.59 -2.68
H -0.97 0.50 1.97
H 1.24 0.44 -0.91
C -0.22 1.94 0.59
H -0.60 2.80 1.12
H -0.49 -1.85 3.96
H -0.19 -1.53 -4.43
C 0.78 -1.17 2.54
C -1.83 0.60 -2.37
C 0.97 0.09 1.69
C -1.61 -0.25 -3.44
C 0.43 0.27 -1.61

Vibrational wavenumbers, cm⁻¹: 26, 47, 64, 102, 108, 166, 223, 252, 304, 339, 360, 397, 422, 468, 486, 501, 518, 537, 578, 619, 637, 673, 707, 767, 794, 802, 848, 892, 896, 918, 986, 1001, 1015, 1045, 1054, 1080, 1106, 1129, 1147, 1165, 1170, 1203, 1206, 1241, 1266, 1313, 1316, 1345, 1366, 1380, 1430, 1480, 1492, 1527, 1536, 1578, 1640, 1651, 1676, 1746, 3013, 3086, 3144, 3184, 3191, 3204, 3210, 3213, 3507, 3597, 3600, 3707
Zero-point energy: 558.7 kJ/mol
Entropy at 298.15 K (vibrations below 60 cm^-1 counted as 60): 472.7 J/(mol K)
Rotational constants (GHz): 1.290, 0.372, 0.338

**N[C@H](O)C(=O)NCS, C3H8N2O2S**

16
N[C@H](O)C(=O)NCS C3H8N2O2S
C 0.23 -1.44 -0.72
N -1.13 -1.37 -1.19
H -0.22 1.41 2.53
S -0.86 2.35 1.82
C 0.56 -0.18 0.10
H -1.30 -2.12 -1.84
C 0.21 2.19 0.36
H 1.25 2.27 0.68
H -0.70 0.87 -1.05
H -1.76 -1.51 -0.41
H 0.88 -1.44 -1.60
O 0.50 -2.56 0.08
O 1.27 -0.25 1.09
N 0.05 0.97 -0.38
H -0.03 3.03 -0.29
H 1.03 -2.23 0.82

Vibrational wavenumbers, cm⁻¹: 58, 69, 90, 204, 282, 298, 337, 365, 393, 466, 515, 523, 590, 656, 699, 754, 822, 893, 898, 1056, 1074, 1129, 1150, 1204, 1251, 1304, 1310, 1335, 1385, 1467, 1479, 1566, 1675, 1740, 2705, 3023, 3103, 3168, 3504, 3595, 3600, 3698
Zero-point energy: 331.6 kJ/mol
Entropy at 298.15 K (vibrations below 60 cm^-1 counted as 60): 397.0 J/(mol K)
Rotational constants (GHz): 3.348, 0.893, 0.827